**Geometry (calculated, isolated molecules, Å, at the energy minimum)**

20
C9H7N3O
H -2.703 1.368 1.736
N 1.241 -1.619 0.129
N 2.281 1.833 -1.914
H -0.234 -2.502 1.238
C 1.600 -0.489 -0.551
C -0.860 -0.523 0.649
C -2.173 -0.675 1.349
C 3.125 0.768 -1.850
C 0.061 -1.614 0.695
H 4.060 0.915 -2.371
N 1.121 1.773 -1.327
C 2.842 -0.402 -1.192
C 0.769 0.642 -0.655
H -4.036 0.197 1.858
C -3.146 0.472 1.302
O -2.430 -1.706 1.936
C -0.501 0.609 -0.031
H 3.533 -1.231 -1.159
H -3.414 0.703 0.271
H -1.136 1.480 -0.114

Structure: CC(=O)c1cnc2ccnnc2c1